Vibrations, calculated (isolated molecules, harmonic)

**CC[P@H]Cc1ccc([N+](=O)[O-])cc1, C9H12NO2P**

Frequencies (harmonic, cm-1): 28, 48, 62, 78, 111, 147, 185, 232, 271, 301, 316, 355, 391, 419, 501, 529, 611, 640, 658, 686, 699, 721, 763, 785, 821, 825, 850, 871, 878, 951, 984, 995, 996, 1017, 1034, 1088, 1116, 1134, 1164, 1198, 1220, 1253, 1273, 1287, 1333, 1347, 1386, 1416, 1447, 1467, 1472, 1507, 1510, 1534, 1583, 1646, 1653, 2394, 3038, 3046, 3053, 3090, 3103, 3112, 3121, 3183, 3186, 3233, 3234
Zero-point energy: 518 kJ/mol
Entropy at 298.15 K (vibrations below 60 cm^-1 counted as 60): 478.1 J/(mol K)
Rotational constants (GHz): 1.582, 0.331, 0.300

**O=C(O)c1ccnc(C(=O)O)n1, C6H4N2O4**

Frequencies (harmonic, cm-1): 67, 77, 135, 152, 172, 260, 344, 399, 421, 484, 492, 581, 662, 684, 688, 705, 727, 763, 808, 837, 898, 900, 1019, 1020, 1106, 1157, 1195, 1228, 1288, 1308, 1371, 1414, 1458, 1482, 1609, 1634, 1840, 1857, 3201, 3238, 3633, 3666
Zero-point energy: 281 kJ/mol
Entropy at 298.15 K (vibrations below 60 cm^-1 counted as 60): 408.7 J/(mol K)
Rotational constants (GHz): 1.915, 0.636, 0.477

**Cc1cccc(C)c1C=O, C9H10O**

Frequencies (harmonic, cm-1): 52, 113, 192, 213, 233, 260, 264, 324, 390, 458, 491, 531, 532, 592, 716, 731, 788, 836, 913, 944, 996, 1011, 1017, 1062, 1063, 1069, 1115, 1189, 1218, 1276, 1281, 1320, 1420, 1424, 1444, 1472, 1485, 1489, 1501, 1509, 1518, 1627, 1642, 1739, 2980, 3045, 3052, 3111, 3127, 3130, 3133, 3177, 3184, 3201
Zero-point energy: 434 kJ/mol
Entropy at 298.15 K (vibrations below 60 cm^-1 counted as 60): 395.6 J/(mol K)
Rotational constants (GHz): 1.798, 1.420, 0.801

**CCNC(=S)Nc1ccc(N)cc1, C9H13N3S**

Frequencies (harmonic, cm-1): 26, 30, 66, 78, 104, 168, 219, 268, 290, 294, 322, 357, 411, 422, 434, 437, 483, 509, 548, 594, 598, 641, 655, 717, 770, 802, 809, 830, 854, 872, 948, 963, 974, 1032, 1086, 1094, 1117, 1142, 1185, 1192, 1242, 1265, 1309, 1320, 1344, 1351, 1368, 1405, 1419, 1467, 1482, 1497, 1512, 1528, 1561, 1579, 1631, 1657, 1676, 3040, 3061, 3111, 3126, 3138, 3177, 3177, 3196, 3198, 3574, 3599, 3632, 3678
Zero-point energy: 566 kJ/mol
Entropy at 298.15 K (vibrations below 60 cm^-1 counted as 60): 482.0 J/(mol K)
Rotational constants (GHz): 1.461, 0.333, 0.305

**NC(=O)[C@]1(Cl)CCC[C@@H](C(=O)Oc2nnc[nH]2)CC1, C11H15ClN4O3**

Frequencies (harmonic, cm-1): 18, 30, 41, 55, 71, 76, 119, 155, 202, 224, 238, 282, 292, 316, 318, 319, 333, 377, 387, 390, 415, 422, 464, 541, 572, 605, 608, 642, 660, 691, 712, 733, 760, 768, 798, 832, 834, 879, 882, 898, 929, 961, 975, 998, 1028, 1033, 1052, 1071, 1083, 1095, 1098, 1110, 1159, 1176, 1201, 1210, 1230, 1234, 1251, 1290, 1302, 1343, 1357, 1364, 1373, 1386, 1396, 1403, 1406, 1418, 1472, 1485, 1493, 1494, 1507, 1512, 1541, 1588, 1613, 1748, 1792, 3032, 3044, 3048, 3051, 3058, 3074, 3091, 3094, 3096, 3106, 3122, 3281, 3605, 3650, 3744
Zero-point energy: 713 kJ/mol
Entropy at 298.15 K (vibrations below 60 cm^-1 counted as 60): 564.6 J/(mol K)
Rotational constants (GHz): 0.645, 0.181, 0.172

**Cc1ccc(/C=C/[C@H](O)C(=O)O)cc1, C11H12O3**

Frequencies (harmonic, cm-1): 9, 15, 44, 59, 76, 108, 181, 213, 232, 316, 326, 358, 385, 410, 416, 451, 509, 519, 565, 642, 650, 654, 715, 755, 791, 815, 843, 856, 875, 925, 962, 984, 992, 1008, 1009, 1039, 1064, 1131, 1155, 1196, 1203, 1230, 1243, 1266, 1291, 1326, 1332, 1350, 1358, 1367, 1418, 1442, 1457, 1495, 1502, 1555, 1617, 1663, 1709, 1812, 3007, 3039, 3104, 3128, 3168, 3169, 3175, 3179, 3186, 3193, 3750, 3770
Zero-point energy: 549 kJ/mol
Entropy at 298.15 K (vibrations below 60 cm^-1 counted as 60): 494.8 J/(mol K)
Rotational constants (GHz): 1.958, 0.257, 0.239